Conformers of CC(=O)OCc1cccc(C#N)c1, computed (gas phase, atoms numbered as in the SMILES, hydrogens last, from a machine-learned potential, ±0.004 eV):

conformer	shape	relative energy (eV)
1	C1-C2-O4-C5 177°; C2-O4-C5-C6 -84°; O4-C5-C6-C7 97°	0.000
2	C1-C2-O4-C5 -179°; C2-O4-C5-C6 -178°; O4-C5-C6-C7 88°	0.046
3	C1-C2-O4-C5 -179°; C2-O4-C5-C6 180°; O4-C5-C6-C7 -34°	0.048
4	C1-C2-O4-C5 -179°; C2-O4-C5-C6 -177°; O4-C5-C6-C7 -143°	0.051
5	C1-C2-O4-C5 10°; C2-O4-C5-C6 77°; O4-C5-C6-C7 30°	0.324